Conformers (computed, gas phase, atoms numbered as in the SMILES, hydrogens last, machine-learned potential, ±0.004 eV):

**CC(C)CC(=S)C(C)C**

{"conformer": "1", "shape": "C1-C2-C4-C5 178°; C2-C4-C5-S6 -74°; C4-C5-C7-C8 -156°", "relative_energy_ev": 0.000}
{"conformer": "2", "shape": "C1-C2-C4-C5 -67°; C2-C4-C5-S6 109°; C4-C5-C7-C8 -116°", "relative_energy_ev": 0.009}
{"conformer": "3", "shape": "C1-C2-C4-C5 66°; C2-C4-C5-S6 -105°; C4-C5-C7-C8 -140°", "relative_energy_ev": 0.010}
{"conformer": "4", "shape": "C1-C2-C4-C5 65°; C2-C4-C5-S6 39°; C4-C5-C7-C8 71°", "relative_energy_ev": 0.031}
{"conformer": "5", "shape": "C1-C2-C4-C5 -57°; C2-C4-C5-S6 -88°; C4-C5-C7-C8 -149°", "relative_energy_ev": 0.064}

**CC(=O)c1cc(CCCn2cccn2)sc1N(C)c1ccncn1**

{"conformer": "1", "shape": "C1-C2-C4-C5 -174°; C5-C6-C7-C8 -112°; C6-C7-C8-C9 59°; C7-C8-C9-N10 57°; C8-C9-N10-C11 -121°", "relative_energy_ev": 0.000}
{"conformer": "2", "shape": "C1-C2-C4-C5 179°; C5-C6-C7-C8 -117°; C6-C7-C8-C9 79°; C7-C8-C9-N10 -57°; C8-C9-N10-C11 -67°", "relative_energy_ev": 0.044}
{"conformer": "3", "shape": "C1-C2-C4-C5 -8°; C5-C6-C7-C8 -46°; C6-C7-C8-C9 -65°; C7-C8-C9-N10 76°; C8-C9-N10-C11 -114°", "relative_energy_ev": 0.060}
{"conformer": "4", "shape": "C1-C2-C4-C5 178°; C5-C6-C7-C8 -100°; C6-C7-C8-C9 -179°; C7-C8-C9-N10 -58°; C8-C9-N10-C11 -77°", "relative_energy_ev": 0.089}